Bond lengths and angles of CC(=O)C=C=CS(C)(=O)=O, calculated (gas phase, atoms numbered as in the SMILES, hydrogens last):

bond	length (Å)
C1-C2	1.502
C2=O3	1.211
C2-C4	1.496
C4=C5	1.308
C5=C6	1.305
C6-S7	1.769
S7-C8	1.764
S7=O9	1.430
S7=O10	1.431
C1-H11	1.090
C1-H12	1.085
C1-H13	1.090
C4-H14	1.082
C6-H15	1.081
C8-H16	1.088
C8-H17	1.086
C8-H18	1.086

angle	value (degrees)
C1-C2-O3	123.3
C1-C2-C4	117.7
O3-C2-C4	119.0
C2-C4-C5	122.4
C4-C5-C6	175.8
C5-C6-S7	118.9
C6-S7-C8	103.6
C6-S7-O9	108.2
C6-S7-O10	106.4
C8-S7-O9	108.3
C8-S7-O10	108.1
O9-S7-O10	120.9